Reaction energies (calculated, isolated molecules, 298.15 K, from a machine-learned potential, ±0.03 eV):

reaction                                                                               type                                reaction enthalpy (eV)  ΔG (eV)
CC(O)(O)O + chlorine, ClCl -> OC(O)(O)CCl + hydrogen chloride, Cl                      chlorination of a saturated carbon  -1.178                  -1.134
CC(O)(O)OC(F)(F)F + chlorine, ClCl -> OC(O)(CCl)OC(F)(F)F + hydrogen chloride, Cl      chlorination of a saturated carbon  -1.134                  -1.109
CC(O)(O)S(C)(=O)=O + chlorine, ClCl -> CC(O)(O)S(=O)(=O)CCl + hydrogen chloride, Cl    chlorination of a saturated carbon  -0.932                  -0.901
CC(O)(O)[Si](C)(C)C + chlorine, ClCl -> CC(O)(O)[Si](C)(C)CCl + hydrogen chloride, Cl  chlorination of a saturated carbon  -1.144                  -1.108
CC(O)(O)c1ccco1 + chlorine, ClCl -> CC(O)(O)c1cc(Cl)co1 + hydrogen chloride, Cl        chlorination of the aromatic ring   -1.097                  -1.075
CC(O)(O)c1cccs1 -> C=C(O)c1cccs1 + water, O                                            loss of water                       0.632                   0.134